Computed geometry (gas phase, Å, at the energy minimum)

**CC(C)Sc1cc(C(N)=O)n[nH]1, C7H11N3OS**

23
CC(C)Sc1cc(C(N)=O)n[nH]1 C7H11N3OS
C -0.255 -0.353 2.783
C -1.376 -1.007 1.995
C -2.327 0.016 1.399
S -0.734 -2.169 0.731
C 0.016 -1.070 -0.395
C 1.255 -0.460 -0.432
C 1.244 0.294 -1.617
C 2.341 1.148 -2.137
N 2.076 1.744 -3.322
O 3.385 1.281 -1.524
N 0.091 0.163 -2.280
N -0.632 -0.660 -1.521
H 0.340 0.291 2.135
H -0.673 0.265 3.578
H 0.402 -1.097 3.228
H -1.931 -1.690 2.642
H -2.750 0.635 2.191
H -3.143 -0.464 0.862
H -1.796 0.675 0.711
H 2.056 -0.550 0.277
H 2.772 2.342 -3.725
H 1.192 1.601 -3.773
H -1.555 -0.936 -1.806

Rotational constants (GHz): 1.708, 0.429, 0.401

**CC(C)Sc1ncnn1C[N+](=O)[O-], C6H10N4O2S**

23
CC(C)Sc1ncnn1C[N+](=O)[O-] C6H10N4O2S
C -0.594 -2.051 -1.207
C 0.567 -1.943 -0.237
C 0.742 -3.202 0.598
S 0.317 -0.572 0.944
C 0.590 0.776 -0.117
N 1.084 0.766 -1.336
C 1.080 2.091 -1.672
N 0.627 2.910 -0.752
N 0.323 2.051 0.266
C -0.364 2.509 1.406
N -1.873 2.450 1.224
O -2.510 2.900 2.161
O -2.318 1.966 0.205
H -0.719 -1.132 -1.773
H -0.402 -2.863 -1.910
H -1.519 -2.268 -0.673
H 1.486 -1.705 -0.770
H 1.598 -3.128 1.265
H 0.892 -4.052 -0.066
H -0.149 -3.399 1.196
H 1.429 2.450 -2.624
H -0.129 3.550 1.595
H -0.158 1.896 2.278

Rotational constants (GHz): 1.088, 0.497, 0.405

**CC(C)c1[nH]c(CSc2cncn2C(C)(C)C)c(Br)c1S(N)(=O)=O, C15H23BrN4O2S2**

47
CC(C)c1[nH]c(CSc2cncn2C(C)(C)C)c(Br)c1S(N)(=O)=O C15H23BrN4O2S2
C 1.813 -1.789 -1.433
C 0.362 -2.269 -1.405
C 0.255 -3.781 -1.597
C -0.388 -1.781 -0.195
N -1.421 -0.914 -0.394
C -2.025 -0.546 0.783
C -3.144 0.418 0.846
S -2.638 2.180 0.697
C -1.746 2.077 -0.799
C -2.239 1.736 -2.036
N -1.226 1.531 -2.928
C -0.126 1.780 -2.244
N -0.362 2.110 -0.947
C 0.661 2.526 0.047
C 0.304 3.915 0.570
C 0.729 1.509 1.182
C 2.021 2.593 -0.639
C -1.361 -1.220 1.773
Br -1.757 -1.051 3.591
C -0.325 -2.001 1.178
S 0.754 -3.032 2.079
N 1.549 -2.062 3.130
O -0.038 -3.903 2.878
O 1.743 -3.531 1.181
H 2.383 -2.234 -0.622
H 2.274 -2.076 -2.378
H 1.862 -0.702 -1.350
H -0.147 -1.796 -2.252
H 0.774 -4.310 -0.803
H 0.703 -4.059 -2.551
H -0.788 -4.098 -1.606
H -1.658 -0.530 -1.297
H -3.632 0.349 1.817
H -3.882 0.219 0.071
H -3.275 1.619 -2.308
H 0.863 1.749 -2.661
H 0.241 4.627 -0.252
H -0.642 3.907 1.105
H 1.080 4.248 1.260
H 1.540 1.787 1.857
H 0.927 0.511 0.788
H -0.198 1.481 1.749
H 2.339 1.618 -1.006
H 2.024 3.305 -1.463
H 2.752 2.925 0.096
H 2.131 -1.379 2.666
H 0.932 -1.655 3.820

Rotational constants (GHz): 0.242, 0.154, 0.124

**CC(C)c1[nH]nc(/C(Cl)=N/c2cc(C(C)(C)C#N)ccn2)c1N, C16H19ClN6**

42
CC(C)c1[nH]nc(/C(Cl)=N/c2cc(C(C)(C)C#N)ccn2)c1N C16H19ClN6
C -5.074 4.201 -0.390
C -3.578 3.965 -0.218
C -2.780 4.683 -1.308
C -3.234 2.509 -0.195
N -4.053 1.512 -0.635
N -3.523 0.297 -0.576
C -2.300 0.504 -0.069
C -1.375 -0.585 0.183
Cl -1.932 -2.175 -0.267
N -0.232 -0.368 0.687
C 0.658 -1.418 0.971
C 1.790 -1.565 0.163
C 2.692 -2.573 0.460
C 3.945 -2.826 -0.368
C 5.203 -2.670 0.502
C 3.899 -4.231 -0.989
C 4.034 -1.849 -1.465
N 4.128 -1.090 -2.333
C 2.423 -3.379 1.570
C 1.285 -3.131 2.316
N 0.400 -2.167 2.036
C -2.066 1.878 0.187
N -0.894 2.476 0.640
H -5.415 3.844 -1.365
H -5.654 3.703 0.386
H -5.293 5.266 -0.347
H -3.281 4.382 0.750
H -3.078 4.320 -2.291
H -1.712 4.503 -1.192
H -2.960 5.758 -1.270
H -4.992 1.610 -0.974
H 1.936 -0.897 -0.674
H 6.095 -2.825 -0.102
H 5.245 -1.677 0.943
H 5.190 -3.407 1.302
H 3.866 -4.979 -0.200
H 4.787 -4.401 -1.595
H 3.017 -4.345 -1.616
H 3.085 -4.182 1.860
H 1.061 -3.735 3.185
H -0.266 1.800 1.050
H -1.051 3.264 1.249

Rotational constants (GHz): 0.505, 0.104, 0.095

**CC(C)c1[nH]nc(/C(Cl)=N\c2cc(C(C)(C)C#N)ccn2)c1N, C16H19ClN6**

42
CC(C)c1[nH]nc(/C(Cl)=N\c2cc(C(C)(C)C#N)ccn2)c1N C16H19ClN6
C -1.452 -2.352 0.122
C -0.144 -3.063 0.481
C -0.248 -3.692 1.866
C 1.015 -2.121 0.378
N 1.705 -1.631 1.442
N 2.668 -0.771 1.119
C 2.606 -0.708 -0.215
C 3.411 0.272 -0.956
Cl 5.127 0.130 -0.793
N 2.955 1.194 -1.697
C 1.563 1.406 -1.705
C 0.891 1.711 -0.518
C -0.478 1.923 -0.552
C -1.221 2.219 0.748
C -0.783 3.588 1.293
C -2.744 2.190 0.590
C -0.854 1.178 1.728
N -0.591 0.355 2.498
C -1.117 1.855 -1.789
C -0.354 1.565 -2.913
N 0.961 1.336 -2.891
C 1.590 -1.536 -0.736
N 1.307 -1.801 -2.080
H -1.672 -1.586 0.866
H -2.279 -3.063 0.100
H -1.395 -1.864 -0.852
H 0.026 -3.861 -0.247
H -0.461 -2.931 2.620
H -1.067 -4.409 1.891
H 0.668 -4.213 2.141
H 1.485 -1.762 2.412
H 1.442 1.728 0.413
H -1.293 3.803 2.230
H -1.040 4.354 0.563
H 0.291 3.617 1.463
H -3.061 2.990 -0.076
H -3.083 1.237 0.189
H -3.214 2.345 1.559
H -2.179 2.012 -1.896
H -0.826 1.500 -3.885
H 1.480 -1.013 -2.689
H 0.364 -2.129 -2.223

Rotational constants (GHz): 0.287, 0.235, 0.177

**CC(C)c1[nH]nc(O)c1C=O, C7H10N2O2**

21
CC(C)c1[nH]nc(O)c1C=O C7H10N2O2
C -1.152 0.359 -1.843
C -0.290 -0.715 -1.179
C 1.126 -0.723 -1.753
C -0.276 -0.560 0.308
N -0.758 -1.507 1.121
N -0.678 -1.222 2.455
C -0.115 -0.034 2.470
O 0.143 0.606 3.607
C 0.170 0.453 1.159
C 0.779 1.728 0.911
O 1.095 2.485 1.822
H -0.722 1.348 -1.692
H -2.161 0.363 -1.435
H -1.212 0.179 -2.916
H -0.745 -1.688 -1.385
H 1.093 -0.906 -2.826
H 1.616 0.237 -1.590
H 1.736 -1.496 -1.289
H -1.162 -2.382 0.844
H 0.550 1.451 3.344
H 0.962 2.025 -0.132

Rotational constants (GHz): 1.682, 0.891, 0.666